Calculated conformers (gas phase, atoms numbered as in the SMILES, hydrogens last, ±0.004 eV)

**CC[C@H]1C=CCC[C@H]1[Si](C)(C)C**

{"conformer": "1", "shape": "C1-C2-C3-C4 57°; C7-C8-Si9-C10 169°", "energy_above_the_lowest_ev": 0.000}
{"conformer": "2", "shape": "C1-C2-C3-C4 169°; C7-C8-Si9-C10 -37°", "energy_above_the_lowest_ev": 0.025}
{"conformer": "3", "shape": "C1-C2-C3-C4 69°; C7-C8-Si9-C10 83°", "energy_above_the_lowest_ev": 0.036}
{"conformer": "4", "shape": "C1-C2-C3-C4 -63°; C7-C8-Si9-C10 178°", "energy_above_the_lowest_ev": 0.051}

**C#CCc1cc(OC(F)(F)F)c(N)c(NC)n1**

{"conformer": "1", "shape": "C2-C3-C4-C5 3°; C5-C6-O7-C8 -75°; C6-O7-C8-F9 -174°; C6-C12-N13-H22 -131°; C12-C14-N15-C16 171°", "energy_above_the_lowest_ev": 0.000}
{"conformer": "2", "shape": "C2-C3-C4-C5 -100°; C5-C6-O7-C8 -17°; C6-O7-C8-F9 -53°; C6-C12-N13-H22 9°; C12-C14-N15-C16 -172°", "energy_above_the_lowest_ev": 0.065}
{"conformer": "3", "shape": "C2-C3-C4-C5 82°; C5-C6-O7-C8 -9°; C6-O7-C8-F9 -176°; C6-C12-N13-H22 132°; C12-C14-N15-C16 -171°", "energy_above_the_lowest_ev": 0.066}
{"conformer": "4", "shape": "C2-C3-C4-C5 -96°; C5-C6-O7-C8 -46°; C6-O7-C8-F9 -167°; C6-C12-N13-H22 133°; C12-C14-N15-C16 -172°", "energy_above_the_lowest_ev": 0.070}
{"conformer": "5", "shape": "C2-C3-C4-C5 0°; C5-C6-O7-C8 -4°; C6-O7-C8-F9 -178°; C6-C12-N13-H22 -22°; C12-C14-N15-C16 72°", "energy_above_the_lowest_ev": 0.117}

**C=C([C@H]1CO1)[S@](C)=O**

{"conformer": "1", "shape": "C1-C2-C3-C4 133°; C1-C2-S6-C7 105°", "energy_above_the_lowest_ev": 0.000}
{"conformer": "2", "shape": "C1-C2-C3-C4 -69°; C1-C2-S6-C7 116°", "energy_above_the_lowest_ev": 0.059}
{"conformer": "3", "shape": "C1-C2-C3-C4 -66°; C1-C2-S6-C7 -104°", "energy_above_the_lowest_ev": 0.096}
{"conformer": "4", "shape": "C1-C2-C3-C4 26°; C1-C2-S6-C7 -116°", "energy_above_the_lowest_ev": 0.114}
{"conformer": "5", "shape": "C1-C2-C3-C4 -167°; C1-C2-S6-C7 -111°", "energy_above_the_lowest_ev": 0.229}

16
C=C([C@H]1CO1)[S@](C)=O conformer 1, 0.000 eV
C -0.57 1.94 -0.19
C -0.17 0.71 0.11
C 1.16 0.38 0.67
C 1.32 -0.51 1.83
O 1.62 -0.97 0.51
S -1.37 -0.62 -0.05
C -0.69 -1.31 -1.56
O -2.65 0.02 -0.43
H -1.58 2.10 -0.53
H 0.10 2.79 -0.09
H 1.92 1.13 0.51
H 2.18 -0.38 2.47
H 0.44 -0.95 2.27
H -1.34 -2.14 -1.84
H 0.32 -1.66 -1.37
H -0.71 -0.54 -2.32

16
C=C([C@H]1CO1)[S@](C)=O conformer 2, 0.059 eV
C -1.12 -1.38 0.87
C -0.72 -0.46 -0.02
C 0.22 -0.70 -1.14
C 1.64 -0.97 -0.89
O 0.74 -2.02 -1.25
S -1.44 1.17 0.09
C 0.10 2.02 0.49
O -2.28 1.22 1.30
H -1.81 -1.10 1.64
H -0.75 -2.39 0.80
H -0.05 -0.24 -2.09
H 1.98 -1.01 0.14
H 2.37 -0.72 -1.64
H 0.81 1.89 -0.32
H 0.48 1.61 1.42
H -0.15 3.08 0.60

16
C=C([C@H]1CO1)[S@](C)=O conformer 3, 0.096 eV
C -0.79 -0.43 -1.68
C -0.22 0.01 -0.56
C -0.81 -0.10 0.79
C -2.03 0.64 1.12
O -2.07 -0.77 0.86
S 1.35 0.87 -0.67
C 2.37 -0.49 -0.10
O 1.36 1.88 0.42
H -0.33 -0.27 -2.65
H -1.73 -0.96 -1.64
H -0.13 -0.32 1.60
H -2.22 0.92 2.15
H -2.48 1.25 0.35
H 3.39 -0.11 -0.05
H 2.31 -1.31 -0.82
H 2.04 -0.81 0.89

16
C=C([C@H]1CO1)[S@](C)=O conformer 4, 0.114 eV
C -1.73 -0.72 0.66
C -0.55 -0.56 0.06
C -0.25 0.37 -1.05
C -1.01 1.60 -1.26
O 0.28 1.66 -0.66
S 0.80 -1.64 0.55
C 1.86 -0.37 1.24
O 1.44 -2.10 -0.70
H -1.85 -1.46 1.44
H -2.59 -0.13 0.37
H 0.28 -0.08 -1.89
H -1.07 2.01 -2.26
H -1.83 1.84 -0.60
H 2.77 -0.87 1.55
H 2.07 0.37 0.47
H 1.36 0.08 2.09

**CSC1CCN(C(F)(F)F)CC1**

{"conformer": "1", "shape": "C1-S2-C3-C4 -170°; C5-N6-C7-F8 -176°; S2 on C3 equatorial; C7 on N6 equatorial", "energy_above_the_lowest_ev": 0.000}
{"conformer": "2", "shape": "C1-S2-C3-C4 64°; C5-N6-C7-F8 -56°; S2 on C3 equatorial; C7 on N6 equatorial", "energy_above_the_lowest_ev": 0.017}
{"conformer": "3", "shape": "C1-S2-C3-C4 -165°; C5-N6-C7-F8 -64°; S2 on C3 axial; C7 on N6 equatorial", "energy_above_the_lowest_ev": 0.024}
{"conformer": "4", "shape": "C1-S2-C3-C4 40°; C5-N6-C7-F8 -64°; S2 on C3 axial; C7 on N6 equatorial", "energy_above_the_lowest_ev": 0.211}
{"conformer": "5", "shape": "C1-S2-C3-C4 167°; C5-N6-C7-F8 -71°", "energy_above_the_lowest_ev": 0.238}

**O=C(O)C/C=C/[C@H]1C[C@H]1C(F)F**

{"conformer": "1", "shape": "O1-C2-O3-H13 0°; O1-C2-C4-C5 0°; C2-C4-C5-C6 112°; C5-C6-C7-C8 18°; C8-C9-C10-F11 154°", "energy_above_the_lowest_ev": 0.000}
{"conformer": "2", "shape": "O1-C2-O3-H13 0°; O1-C2-C4-C5 -10°; C2-C4-C5-C6 -130°; C5-C6-C7-C8 24°; C8-C9-C10-F11 -87°", "energy_above_the_lowest_ev": 0.035}
{"conformer": "3", "shape": "O1-C2-O3-H13 0°; O1-C2-C4-C5 124°; C2-C4-C5-C6 -118°; C5-C6-C7-C8 24°; C8-C9-C10-F11 156°", "energy_above_the_lowest_ev": 0.053}
{"conformer": "4", "shape": "O1-C2-O3-H13 0°; O1-C2-C4-C5 8°; C2-C4-C5-C6 -113°; C5-C6-C7-C8 -113°; C8-C9-C10-F11 162°", "energy_above_the_lowest_ev": 0.055}
{"conformer": "5", "shape": "O1-C2-O3-H13 0°; O1-C2-C4-C5 1°; C2-C4-C5-C6 122°; C5-C6-C7-C8 -124°; C8-C9-C10-F11 -82°", "energy_above_the_lowest_ev": 0.100}

**O=C(O)C/C=C/[C@H]1C[C@@H]1C(F)F**

{"conformer": "1", "shape": "O1-C2-O3-H13 0°; O1-C2-C4-C5 -9°; C2-C4-C5-C6 -125°; C5-C6-C7-C8 -96°; C8-C9-C10-F11 -152°", "energy_above_the_lowest_ev": 0.000}
{"conformer": "2", "shape": "O1-C2-O3-H13 -1°; O1-C2-C4-C5 -11°; C2-C4-C5-C6 -125°; C5-C6-C7-C8 -94°; C8-C9-C10-F11 86°", "energy_above_the_lowest_ev": 0.013}
{"conformer": "3", "shape": "O1-C2-O3-H13 0°; O1-C2-C4-C5 122°; C2-C4-C5-C6 -115°; C5-C6-C7-C8 -96°; C8-C9-C10-F11 -153°", "energy_above_the_lowest_ev": 0.026}
{"conformer": "4", "shape": "O1-C2-O3-H13 0°; O1-C2-C4-C5 -13°; C2-C4-C5-C6 -125°; C5-C6-C7-C8 -39°; C8-C9-C10-F11 84°", "energy_above_the_lowest_ev": 0.039}